Computed enthalpies of isomers of C6H9NO5S (isolated molecules, 298.15 K, from a machine-learned potential, ±0.2 kcal/mol)

isomer: relative enthalpy (kcal/mol)
CO[C@H]1C(=O)NC(=O)[C@H]1S(C)(=O)=O: 4.3
CO[C@H]1C(=O)NC(=O)[C@@H]1S(C)(=O)=O: 0.0